Computed bond lengths and angles (gas phase, atoms numbered as in the SMILES, hydrogens last)

CC(C)(C)[C@@]1(NN)OCC[C@H]2CNCC[C@H]21:

bond: length (Å)
C1-C2: 1.535
C2-C3: 1.535
C2-C4: 1.532
C2-C5: 1.560
C5-N6: 1.474
N6-N7: 1.430
C5-O8: 1.429
O8-C9: 1.423
C9-C10: 1.509
C10-C11: 1.522
C11-C12: 1.538
C12-N13: 1.452
N13-C14: 1.463
C14-C15: 1.538
C15-C16: 1.531
C16-C5: 1.557
C16-C11: 1.551

angle: value (degrees)
C1-C2-C3: 105.5
C1-C2-C4: 111.7
C1-C2-C5: 111.9
C3-C2-C4: 106.0
C3-C2-C5: 111.5
C4-C2-C5: 110.1
C2-C5-N6: 109.9
C2-C5-O8: 104.9
C2-C5-C16: 115.0
N6-C5-O8: 111.5
N6-C5-C16: 103.6
O8-C5-C16: 112.0
C5-N6-N7: 117.4
C5-O8-C9: 115.0

CC(C)(C)[C@@]1(NO)C[C@@]2(F)O[C@@H](F)C[C@@H](C=O)[C@@H]2O1:

bond: length (Å)
C1-C2: 1.531
C2-C3: 1.530
C2-C4: 1.529
C2-C5: 1.544
C5-N6: 1.453
N6-O7: 1.422
C5-C8: 1.548
C8-C9: 1.506
C9-F10: 1.402
C9-O11: 1.379
O11-C12: 1.401
C12-F13: 1.384
C12-C14: 1.517
C14-C15: 1.549
C15-C16: 1.512
C16=O17: 1.203
C15-C18: 1.511
C18-O19: 1.410
O19-C5: 1.465
C18-C9: 1.509

angle: value (degrees)
C1-C2-C3: 107.7
C1-C2-C4: 109.8
C1-C2-C5: 110.1
C3-C2-C4: 108.7
C3-C2-C5: 111.5
C4-C2-C5: 109.0
C2-C5-N6: 112.8
C2-C5-C8: 114.0
C2-C5-O19: 109.4
N6-C5-C8: 106.3
N6-C5-O19: 108.4
C8-C5-O19: 105.7
C5-N6-O7: 111.5
C5-C8-C9: 102.1

CC(C)(C)[C@@]1(NO)C[C@@]2(F)O[C@@H](F)C[C@H](C=O)[C@@H]2O1:

bond: length (Å)
C1-C2: 1.529
C2-C3: 1.531
C2-C4: 1.531
C2-C5: 1.546
C5-N6: 1.456
N6-O7: 1.433
C5-C8: 1.550
C8-C9: 1.506
C9-F10: 1.400
C9-O11: 1.376
O11-C12: 1.404
C12-F13: 1.387
C12-C14: 1.515
C14-C15: 1.541
C15-C16: 1.518
C16=O17: 1.207
C15-C18: 1.523
C18-O19: 1.409
O19-C5: 1.452
C18-C9: 1.510

angle: value (degrees)
C1-C2-C3: 109.5
C1-C2-C4: 108.8
C1-C2-C5: 109.5
C3-C2-C4: 107.4
C3-C2-C5: 109.8
C4-C2-C5: 111.8
C2-C5-N6: 112.8
C2-C5-C8: 113.5
C2-C5-O19: 109.3
N6-C5-C8: 105.4
N6-C5-O19: 109.7
C8-C5-O19: 105.9
C5-N6-O7: 110.3
C5-C8-C9: 101.9

CC(C)(C)[C@@]1(NO)C[C@@]2(F)O[C@H](F)C[C@@H](C=O)[C@@H]2O1:

bond: length (Å)
C1-C2: 1.530
C2-C3: 1.530
C2-C4: 1.529
C2-C5: 1.544
C5-N6: 1.451
N6-O7: 1.421
C5-C8: 1.549
C8-C9: 1.507
C9-F10: 1.391
C9-O11: 1.378
O11-C12: 1.410
C12-F13: 1.375
C12-C14: 1.521
C14-C15: 1.530
C15-C16: 1.507
C16=O17: 1.207
C15-C18: 1.514
C18-O19: 1.408
O19-C5: 1.473
C18-C9: 1.512

angle: value (degrees)
C1-C2-C3: 107.7
C1-C2-C4: 109.6
C1-C2-C5: 110.3
C3-C2-C4: 108.7
C3-C2-C5: 111.7
C4-C2-C5: 108.8
C2-C5-N6: 112.6
C2-C5-C8: 114.0
C2-C5-O19: 109.3
N6-C5-C8: 106.4
N6-C5-O19: 108.6
C8-C5-O19: 105.6
C5-N6-O7: 111.6
C5-C8-C9: 101.9

CC(C)(C)[C@@]1(NO)O[C@@H](C#N)OC[C@@H]1/C=C/c1ccccc1:

bond: length (Å)
C1-C2: 1.535
C2-C3: 1.529
C2-C4: 1.531
C2-C5: 1.565
C5-N6: 1.452
N6-O7: 1.440
C5-O8: 1.443
O8-C9: 1.403
C9-C10: 1.475
C10#N11: 1.155
C9-O12: 1.390
O12-C13: 1.422
C13-C14: 1.535
C14-C15: 1.500
C15=C16: 1.338
C16-C17: 1.467
C17:C18: 1.397
C18:C19: 1.390
C19:C20: 1.389
C20:C21: 1.393
C21:C22: 1.387
C14-C5: 1.547
C22:C17: 1.400

angle: value (degrees)
C1-C2-C3: 108.5
C1-C2-C4: 107.5
C1-C2-C5: 109.8
C3-C2-C4: 108.8
C3-C2-C5: 111.4
C4-C2-C5: 110.6
C2-C5-N6: 106.4
C2-C5-O8: 103.4
C2-C5-C14: 113.3
N6-C5-O8: 111.6
N6-C5-C14: 111.9
O8-C5-C14: 109.8
C5-N6-O7: 110.3
C5-O8-C9: 117.0

CC(C)(C)[C@@]1(NO)O[C@@H](C#N)OC[C@@H]1/C=C\c1ccccc1:

bond: length (Å)
C1-C2: 1.529
C2-C3: 1.531
C2-C4: 1.535
C2-C5: 1.565
C5-N6: 1.450
N6-O7: 1.441
C5-O8: 1.444
O8-C9: 1.401
C9-C10: 1.475
C10#N11: 1.155
C9-O12: 1.390
O12-C13: 1.422
C13-C14: 1.534
C14-C15: 1.500
C15=C16: 1.340
C16-C17: 1.473
C17:C18: 1.398
C18:C19: 1.391
C19:C20: 1.390
C20:C21: 1.391
C21:C22: 1.388
C14-C5: 1.551
C22:C17: 1.400

angle: value (degrees)
C1-C2-C3: 108.7
C1-C2-C4: 108.6
C1-C2-C5: 111.6
C3-C2-C4: 107.5
C3-C2-C5: 110.6
C4-C2-C5: 109.8
C2-C5-N6: 106.7
C2-C5-O8: 103.2
C2-C5-C14: 113.0
N6-C5-O8: 111.4
N6-C5-C14: 112.1
O8-C5-C14: 110.1
C5-N6-O7: 109.9
C5-O8-C9: 117.3